Conformers, computed (isolated molecules, atoms numbered as in the SMILES, hydrogens last, machine-learned potential, ±0.1 kcal/mol)

CC(C)[C@@]1(/N=N/C2CC2)C[C@@H](F)C[C@H]1C:

conformer: shape, relative energy (kcal/mol)
1: C1-C2-C4-N5 59°; C2-C4-N5-N6 136°; N5-N6-C7-C8 -146°, 0.00
2: C1-C2-C4-N5 65°; C2-C4-N5-N6 -116°; N5-N6-C7-C8 -147°, 1.64
3: C1-C2-C4-N5 -62°; C2-C4-N5-N6 113°; N5-N6-C7-C8 144°, 3.90

CC(C)[C@@]1(/N=N/C2CC2)C[C@H](F)C[C@@H]1C:

1: C1-C2-C4-N5 -72°; C2-C4-N5-N6 119°; N5-N6-C7-C8 -144°, 0.00
2: C1-C2-C4-N5 66°; C2-C4-N5-N6 149°; N5-N6-C7-C8 148°, 0.94
3: C1-C2-C4-N5 -69°; C2-C4-N5-N6 -16°; N5-N6-C7-C8 -147°, 1.18
4: C1-C2-C4-N5 164°; C2-C4-N5-N6 -10°; N5-N6-C7-C8 37°, 2.30
5: C1-C2-C4-N5 -59°; C2-C4-N5-N6 -44°; N5-N6-C7-C8 147°, 2.92

CC(C)[C@@]1(NC(=O)Nc2ccsc2P(C)C)CCCCO1:

1: C1-C2-C4-N5 73°; C2-C4-N5-C6 179°; C4-N5-C6-O7 -150°; N5-C6-N8-C9 -180°; C6-N8-C9-C10 7°; C2 on C4 axial; N5 on C4 equatorial; hydrogen bond N8-H···O21 1.93 Å, 0.00
2: C1-C2-C4-N5 -65°; C2-C4-N5-C6 -175°; C4-N5-C6-O7 -19°; N5-C6-N8-C9 175°; C6-N8-C9-C10 16°; C2 on C4 axial; N5 on C4 equatorial, 0.30
3: C1-C2-C4-N5 57°; C2-C4-N5-C6 64°; C4-N5-C6-O7 14°; N5-C6-N8-C9 -179°; C6-N8-C9-C10 -8°, 0.56
4: C1-C2-C4-N5 65°; C2-C4-N5-C6 172°; C4-N5-C6-O7 -148°; N5-C6-N8-C9 -175°; C6-N8-C9-C10 2°; hydrogen bond N8-H···O21 1.94 Å, 0.86

CC(C)C1(NC(=O)c2nnnc(Br)c2NO)Cc2nonc2C1:

1: C1-C2-C4-N5 -179°; C2-C4-N5-C6 178°; C4-N5-C6-O7 2°; N5-C6-C8-N9 12°; C12-C14-N15-O16 -150°; hydrogen bond O16-H···O7 1.67 Å, 0.00
2: C1-C2-C4-N5 63°; C2-C4-N5-C6 -179°; C4-N5-C6-O7 -2°; N5-C6-C8-N9 -11°; C12-C14-N15-O16 150°; hydrogen bond O16-H···O7 1.67 Å, 0.88
3: C1-C2-C4-N5 53°; C2-C4-N5-C6 68°; C4-N5-C6-O7 2°; N5-C6-C8-N9 -10°; C12-C14-N15-O16 151°; hydrogen bond O16-H···O7 1.65 Å, 0.89
4: C1-C2-C4-N5 -178°; C2-C4-N5-C6 179°; C4-N5-C6-O7 1°; N5-C6-C8-N9 1°; C12-C14-N15-O16 -51°; hydrogen bond N15-H···O7 1.89 Å, 1.63

CC(C)[C@@]1(NC[C@@H]2Cc3nn[nH]c3CN2)NCCc2cnccc21:

1: C1-C2-C4-N5 175°; C2-C4-N5-C6 157°; C4-N5-C6-C7 80°; N5-C6-C7-C8 -178°, 0.00
2: C1-C2-C4-N5 40°; C2-C4-N5-C6 56°; C4-N5-C6-C7 105°; N5-C6-C7-C8 178°, 1.59
3: C1-C2-C4-N5 -64°; C2-C4-N5-C6 175°; C4-N5-C6-C7 136°; N5-C6-C7-C8 176°, 1.68
4: C1-C2-C4-N5 178°; C2-C4-N5-C6 -177°; C4-N5-C6-C7 -138°; N5-C6-C7-C8 74°, 2.52
5: C1-C2-C4-N5 171°; C2-C4-N5-C6 60°; C4-N5-C6-C7 155°; N5-C6-C7-C8 165°, 3.00

CC(C)[C@@]1(NC[C@H]2Cc3nn[nH]c3CN2)NCCc2cnccc21:

1: C1-C2-C4-N5 64°; C2-C4-N5-C6 179°; C4-N5-C6-C7 173°; N5-C6-C7-C8 178°, 0.00
2: C1-C2-C4-N5 -60°; C2-C4-N5-C6 171°; C4-N5-C6-C7 158°; N5-C6-C7-C8 170°, 0.47
3: C1-C2-C4-N5 -174°; C2-C4-N5-C6 -57°; C4-N5-C6-C7 173°; N5-C6-C7-C8 176°, 1.41
4: C1-C2-C4-N5 -51°; C2-C4-N5-C6 -57°; C4-N5-C6-C7 170°; N5-C6-C7-C8 172°, 1.80
5: C1-C2-C4-N5 179°; C2-C4-N5-C6 -57°; C4-N5-C6-C7 178°; N5-C6-C7-C8 55°, 2.21